## Computed bond strengths (isolated molecules, 298.15 K, machine-learned potential, ±0.02 eV)

### CC(CCCl)C(=O)O

bond  radicals formed            bond dissociation enthalpy (eV)
O-H   CC(CCCl)C([O])=O + [H]     4.774
C-O   CC([C]=O)CCCl + [OH]       4.755
C-H   [CH2]C(CCCl)C(=O)O + [H]   4.436
C-H   CC([CH]CCl)C(=O)O + [H]    4.348
C-H   CC(C[CH]Cl)C(=O)O + [H]    4.238
C-C   C[CH]CCCl + O=[C]O         3.991
C-H   C[C](CCCl)C(=O)O + [H]     3.932
C-C   [CH2]C(C)C(=O)O + [CH2]Cl  3.894
C-Cl  [CH2]CC(C)C(=O)O + [Cl]    3.716
C-C   [CH3] + O=C(O)[CH]CCCl     3.644
C-C   C[CH]C(=O)O + [CH2]CCl     3.568

### CC(CCCl)C1CC1

bond  radicals formed           bond dissociation enthalpy (eV)
C-H   CC(CCCl)C1[CH]C1 + [H]    4.717
C-H   CC(CCCl)[C]1CC1 + [H]     4.610
C-H   [CH2]C(CCCl)C1CC1 + [H]   4.414
C-H   CC([CH]CCl)C1CC1 + [H]    4.264
C-C   C[CH]CCCl + [CH]1CC1      4.262
C-H   CC(C[CH]Cl)C1CC1 + [H]    4.231
C-H   C[C](CCCl)C1CC1 + [H]     4.183
C-C   [CH2]C(C)C1CC1 + [CH2]Cl  3.878
C-C   [CH3] + ClCC[CH]C1CC1     3.793
C-C   C[CH]C1CC1 + [CH2]CCl     3.771
C-Cl  [CH2]CC(C)C1CC1 + [Cl]    3.711

### CC(CCCl)N(C)C

bond  radicals formed           bond dissociation enthalpy (eV)
C-H   [CH2]C(CCCl)N(C)C + [H]   4.423
C-H   CC(C[CH]Cl)N(C)C + [H]    4.262
C-H   CC([CH]CCl)N(C)C + [H]    4.258
C-H   C[C](CCCl)N(C)C + [H]     3.986
C-H   [CH2]N(C)C(C)CCCl + [H]   3.971
C-C   [CH2]C(C)N(C)C + [CH2]Cl  3.877
C-Cl  [CH2]CC(C)N(C)C + [Cl]    3.719
C-C   C[CH]N(C)C + [CH2]CCl     3.518
C-C   [CH3] + CN(C)[CH]CCCl     3.509
C-N   C[CH]CCCl + C[N]C         3.396
C-N   C[N]C(C)CCCl + [CH3]      3.370

### CC(CCCl)[N+](=O)[O-]

bond  radicals formed                  bond dissociation enthalpy (eV)
C-H   [CH2]C(CCCl)[N+](=O)[O-] + [H]   4.470
C-H   CC([CH]CCl)[N+](=O)[O-] + [H]    4.363
C-H   CC(C[CH]Cl)[N+](=O)[O-] + [H]    4.235
C-H   C[C](CCCl)[N+](=O)[O-] + [H]     4.102
C-C   [CH2]C(C)[N+](=O)[O-] + [CH2]Cl  3.897
C-C   [CH3] + O=[N+]([O-])[CH]CCCl     3.846
C-C   C[CH][N+](=O)[O-] + [CH2]CCl     3.743
C-Cl  [CH2]CC(C)[N+](=O)[O-] + [Cl]    3.674
C-N   C[CH]CCCl + O=[N+][O-]           2.716